Acidities of N#Cc1ccc(CCN)cc1, calculated (isolated molecules, 298.15 K, from a machine-learned potential, ±0.02 eV)

| ion formed | atom | deprotonation enthalpy (eV) |
| --- | --- | --- |
| N#Cc1ccc(CC[NH-])cc1 | N | 16.641 |